# Computed bonds broken and formed (gas phase, 298.15 K, bond dissociation enthalpies in kJ/mol, machine-learned potential, ±3 kJ/mol)

CC(C)COC(=O)C(N)c1ccccc1 + water (O) -> phenol (Oc1ccccc1) + CC(C)COC(=O)CN
Broken: C-C in CC(C)COC(=O)C(N)c1ccccc1 349, O-H in water (O) 496
Formed: C-O in phenol (Oc1ccccc1) 466, C-H in CC(C)COC(=O)CN 338
ΔH = 845 - 804 = 41 kJ/mol

COC(=O)C1CCC1c1ccc([N+](=O)[O-])cc1 + hydrogen peroxide (OO) -> methyl hydroperoxide (COO) + O=C(O)C1CCC1c1ccc([N+](=O)[O-])cc1
Broken: O-C in COC(=O)C1CCC1c1ccc([N+](=O)[O-])cc1 421, O-O in hydrogen peroxide (OO) 210
Formed: O-O in methyl hydroperoxide (COO) 184, C-O in O=C(O)C1CCC1c1ccc([N+](=O)[O-])cc1 458
ΔH = 631 - 642 = -11 kJ/mol